Bond lengths and angles (computed, isolated molecules, atoms numbered as in the SMILES, hydrogens last)

**c1ccc([C@@H](COc2ccncn2)SC2CC2)cc1**

{"bond": "C1:C2", "length_angstrom": 1.392}
{"bond": "C2:C3", "length_angstrom": 1.389}
{"bond": "C3:C4", "length_angstrom": 1.396}
{"bond": "C4-C5", "length_angstrom": 1.508}
{"bond": "C5-C6", "length_angstrom": 1.524}
{"bond": "C6-O7", "length_angstrom": 1.431}
{"bond": "O7-C8", "length_angstrom": 1.337}
{"bond": "C8:C9", "length_angstrom": 1.400}
{"bond": "C9:C10", "length_angstrom": 1.375}
{"bond": "C10:N11", "length_angstrom": 1.346}
{"bond": "N11:C12", "length_angstrom": 1.322}
{"bond": "C12:N13", "length_angstrom": 1.341}
{"bond": "C5-S14", "length_angstrom": 1.819}
{"bond": "S14-C15", "length_angstrom": 1.770}
{"bond": "C15-C16", "length_angstrom": 1.505}
{"bond": "C16-C17", "length_angstrom": 1.501}
{"bond": "C4:C18", "length_angstrom": 1.393}
{"bond": "C18:C19", "length_angstrom": 1.392}
{"bond": "C19:C1", "length_angstrom": 1.389}
{"bond": "N13:C8", "length_angstrom": 1.322}
{"bond": "C17-C15", "length_angstrom": 1.503}

{"angle": "C2-C1-C19", "value_degrees": 119.7}
{"angle": "C1-C2-C3", "value_degrees": 120.2}
{"angle": "C2-C3-C4", "value_degrees": 120.4}
{"angle": "C3-C4-C5", "value_degrees": 121.4}
{"angle": "C3-C4-C18", "value_degrees": 119.0}
{"angle": "C5-C4-C18", "value_degrees": 119.5}
{"angle": "C4-C5-C6", "value_degrees": 109.1}
{"angle": "C4-C5-S14", "value_degrees": 113.5}
{"angle": "C6-C5-S14", "value_degrees": 109.0}
{"angle": "C5-C6-O7", "value_degrees": 113.0}
{"angle": "C6-O7-C8", "value_degrees": 117.6}
{"angle": "O7-C8-C9", "value_degrees": 117.2}
{"angle": "O7-C8-N13", "value_degrees": 120.4}
{"angle": "C9-C8-N13", "value_degrees": 122.4}

**c1ccc(C[C@@]23CCCC[C@]24CCC[C@H]4NCS3)cc1**

{"bond": "C1:C2", "length_angstrom": 1.390}
{"bond": "C2:C3", "length_angstrom": 1.391}
{"bond": "C3:C4", "length_angstrom": 1.398}
{"bond": "C4-C5", "length_angstrom": 1.511}
{"bond": "C5-C6", "length_angstrom": 1.565}
{"bond": "C6-C7", "length_angstrom": 1.526}
{"bond": "C7-C8", "length_angstrom": 1.541}
{"bond": "C8-C9", "length_angstrom": 1.548}
{"bond": "C9-C10", "length_angstrom": 1.546}
{"bond": "C10-C11", "length_angstrom": 1.535}
{"bond": "C11-C12", "length_angstrom": 1.546}
{"bond": "C12-C13", "length_angstrom": 1.561}
{"bond": "C13-C14", "length_angstrom": 1.559}
{"bond": "C14-C15", "length_angstrom": 1.511}
{"bond": "C15-N16", "length_angstrom": 1.450}
{"bond": "N16-C17", "length_angstrom": 1.480}
{"bond": "C17-S18", "length_angstrom": 1.840}
{"bond": "C4:C19", "length_angstrom": 1.396}
{"bond": "C19:C20", "length_angstrom": 1.390}
{"bond": "C20:C1", "length_angstrom": 1.390}
{"bond": "C11-C6", "length_angstrom": 1.562}
{"bond": "S18-C6", "length_angstrom": 1.823}
{"bond": "C15-C11", "length_angstrom": 1.538}

{"angle": "C2-C1-C20", "value_degrees": 119.2}
{"angle": "C1-C2-C3", "value_degrees": 120.3}
{"angle": "C2-C3-C4", "value_degrees": 121.3}
{"angle": "C3-C4-C5", "value_degrees": 122.0}
{"angle": "C3-C4-C19", "value_degrees": 117.5}
{"angle": "C5-C4-C19", "value_degrees": 120.4}
{"angle": "C4-C5-C6", "value_degrees": 116.1}
{"angle": "C5-C6-C7", "value_degrees": 109.9}
{"angle": "C5-C6-C11", "value_degrees": 112.9}
{"angle": "C5-C6-S18", "value_degrees": 107.3}
{"angle": "C7-C6-C11", "value_degrees": 106.3}
{"angle": "C7-C6-S18", "value_degrees": 112.5}
{"angle": "C11-C6-S18", "value_degrees": 107.8}
{"angle": "C6-C7-C8", "value_degrees": 108.8}

**c1ccc(C[C@@]23CCCCC[C@@H]2C[C@@H]2CCCC[C@@H]2N3)cc1**

{"bond": "C1:C2", "length_angstrom": 1.391}
{"bond": "C2:C3", "length_angstrom": 1.390}
{"bond": "C3:C4", "length_angstrom": 1.397}
{"bond": "C4-C5", "length_angstrom": 1.504}
{"bond": "C5-C6", "length_angstrom": 1.550}
{"bond": "C6-C7", "length_angstrom": 1.533}
{"bond": "C7-C8", "length_angstrom": 1.531}
{"bond": "C8-C9", "length_angstrom": 1.528}
{"bond": "C9-C10", "length_angstrom": 1.525}
{"bond": "C10-C11", "length_angstrom": 1.530}
{"bond": "C11-C12", "length_angstrom": 1.537}
{"bond": "C12-C13", "length_angstrom": 1.534}
{"bond": "C13-C14", "length_angstrom": 1.528}
{"bond": "C14-C15", "length_angstrom": 1.525}
{"bond": "C15-C16", "length_angstrom": 1.538}
{"bond": "C16-C17", "length_angstrom": 1.538}
{"bond": "C17-C18", "length_angstrom": 1.523}
{"bond": "C18-C19", "length_angstrom": 1.536}
{"bond": "C19-N20", "length_angstrom": 1.459}
{"bond": "C4:C21", "length_angstrom": 1.395}
{"bond": "C21:C22", "length_angstrom": 1.391}
{"bond": "C22:C1", "length_angstrom": 1.390}
{"bond": "C12-C6", "length_angstrom": 1.551}
{"bond": "C19-C14", "length_angstrom": 1.540}
{"bond": "N20-C6", "length_angstrom": 1.466}

{"angle": "C2-C1-C22", "value_degrees": 119.5}
{"angle": "C1-C2-C3", "value_degrees": 120.4}
{"angle": "C2-C3-C4", "value_degrees": 120.7}
{"angle": "C3-C4-C5", "value_degrees": 121.7}
{"angle": "C3-C4-C21", "value_degrees": 118.3}
{"angle": "C5-C4-C21", "value_degrees": 120.0}
{"angle": "C4-C5-C6", "value_degrees": 115.9}
{"angle": "C5-C6-C7", "value_degrees": 109.9}
{"angle": "C5-C6-C12", "value_degrees": 108.1}
{"angle": "C5-C6-N20", "value_degrees": 109.2}
{"angle": "C7-C6-C12", "value_degrees": 112.2}
{"angle": "C7-C6-N20", "value_degrees": 105.5}
{"angle": "C12-C6-N20", "value_degrees": 112.0}
{"angle": "C6-C7-C8", "value_degrees": 116.4}